Relaxed molecules, computed positions (bohr). Atoms in the order of the SMILES, hydrogens last

{"atoms": ["C", "C", "C", "C", "C", "C", "Cl", "C", "C", "B", "O", "O", "C", "C", "H", "H", "H", "H", "H", "H", "H", "H", "H", "H", "H", "H", "H", "H"],
 "positions": [[1.924, 6.919, -0.918], [0.482, 4.517, -0.452], [0.567, 3.328, 1.904], [-0.735, 1.097, 2.343], [-2.164, -0.014, 0.425], [-3.528, -2.468, 0.839], [-5.883, -2.096, 3.286], [-1.822, -4.677, 1.537], [0.138, -5.209, -0.535], [2.472, -3.365, -0.555], [3.199, -2.294, -2.789], [3.736, -3.029, 1.679], [-2.265, 1.169, -1.918], [-0.956, 3.406, -2.352], [1.062, 8.017, -2.431], [1.984, 8.088, 0.774], [3.871, 6.522, -1.468], [1.65, 4.179, 3.42], [-0.661, 0.216, 4.187], [-4.602, -2.934, -0.853], [-3.022, -6.321, 1.844], [-0.881, -4.267, 3.324], [0.885, -7.112, -0.223], [-0.768, -5.243, -2.388], [4.638, -1.202, -2.685], [5.115, -1.858, 1.615], [-3.373, 0.333, -3.421], [-1.064, 4.299, -4.189]]}

Bonds of each atom but hydrogen, with their lengths:
C1: C2 2.840, H15 2.059, H16 2.057, H17 2.062
C2: C1 2.840, C3 2.640, C14 2.629
C3: C2 2.640, C4 2.620, H18 2.048
C4: C3 2.620, C5 2.637, H19 2.045
C5: C4 2.637, C6 2.838, C13 2.627
C6: C5 2.838, Cl7 3.416, C8 2.877, H20 2.058
Cl7: C6 3.416
C8: C6 2.877, C9 2.901, H21 2.058, H22 2.061
C9: C8 2.901, B10 2.975, H23 2.068, H24 2.063
B10: C9 2.975, O11 2.582, O12 2.589
O11: B10 2.582, H25 1.809
O12: B10 2.589, H26 1.810
C13: C5 2.627, C14 2.628, H27 2.046
C14: C2 2.629, C13 2.628, H28 2.045

Aromatic bonds: C2:C3, C2:C14, C3:C4, C4:C5, C5:C13, C13:C14

SMILES: Cc1ccc([C@H](Cl)CCB(O)O)cc1


{"atoms": ["C", "N", "C", "C", "O", "C", "C", "C", "C", "C", "Cl", "C", "C", "H", "H", "H", "H", "H", "H", "H", "H", "H", "H", "H", "H"],
 "positions": [[-4.518, 2.845, 1.381], [-3.357, 0.717, 2.663], [-1.16, -0.062, 2.055], [-0.024, -2.114, 3.7], [1.276, -3.986, 2.329], [-0.381, -5.459, 0.845], [0.443, 0.854, -0.072], [2.989, 1.415, 0.333], [4.523, 2.222, -1.636], [3.507, 2.424, -4.046], [5.413, 3.4, -6.517], [0.993, 1.839, -4.51], [-0.525, 1.06, -2.515], [-5.406, 4.029, 2.807], [-6.023, 2.15, 0.155], [-3.218, 3.989, 0.26], [-1.549, -2.917, 4.838], [1.366, -1.276, 4.972], [-1.802, -6.386, 2.027], [0.757, -6.88, -0.101], [-1.35, -4.315, -0.578], [3.791, 1.217, 2.201], [6.488, 2.669, -1.318], [0.245, 1.986, -6.404], [-2.479, 0.58, -2.873]]}

Bonds of each atom but hydrogen, with their lengths:
C1: N2 2.742, H14 2.055, H15 2.062, H16 2.063
N2: C1 2.742, C3 2.409
C3: N2 2.409, C4 2.865, C7 2.817
C4: C3 2.865, O5 2.660, H17 2.065, H18 2.062
O5: C4 2.660, C6 2.668
C6: O5 2.668, H19 2.068, H20 2.052, H21 2.067
C7: C3 2.817, C8 2.638, C13 2.636
C8: C7 2.638, C9 2.623, H22 2.043
C9: C8 2.623, C10 2.623, H23 2.040
C10: C9 2.623, Cl11 3.270, C12 2.623
Cl11: C10 3.270
C12: C10 2.623, C13 2.625, H24 2.042
C13: C7 2.636, C12 2.625, H25 2.044

Double bond: N2=C3
Aromatic bonds: C7:C8, C7:C13, C8:C9, C9:C10, C10:C12, C12:C13

SMILES: C/N=C(/COC)c1ccc(Cl)cc1